# Bond strengths, computed (gas phase, 298.15 K, machine-learned potential, ±0.02 eV)

## CC(=O)c1cc(C(N)=O)[nH]n1

| bond | radicals formed | bond dissociation enthalpy (eV) |
| --- | --- | --- |
| C-C | [CH3] + NC(=O)c1cc([C]=O)n[nH]1 | 3.823 |
| C-H | [CH2]C(=O)c1cc(C(N)=O)[nH]n1 + [H] | 4.159 |
| C-N | CC(=O)c1cc([C]=O)[nH]n1 + [NH2] | 4.430 |
| C-C | C[C]=O + NC(=O)c1c[c]n[nH]1 | 4.544 |
| C-C | CC(=O)c1c[c][nH]n1 + N[C]=O | 4.773 |
| N-H | CC(=O)C1=N[N]C(C(N)=O)=C1 + [H] | 4.801 |
| N-H | CC(=O)c1cc(C([NH])=O)[nH]n1 + [H] | 4.912 |
| C-H | CC(=O)c1[c]c(C(N)=O)[nH]n1 + [H] | 5.270 |

## CC(CN)N(C)C

| bond | radicals formed | bond dissociation enthalpy (eV) |
| --- | --- | --- |
| C-C | C[CH]N(C)C + [CH2]N | 3.224 |
| C-N | C[N]C(C)CN + [CH3] | 3.336 |
| C-N | C[CH]CN + C[N]C | 3.414 |
| C-C | [CH3] + CN(C)[CH]CN | 3.544 |
| C-N | [CH2]C(C)N(C)C + [NH2] | 3.752 |
| C-H | CC([CH]N)N(C)C + [H] | 3.914 |
| C-H | [CH2]N(C)C(C)CN + [H] | 3.986 |
| C-H | C[C](CN)N(C)C + [H] | 4.018 |
| N-H | CC(C[NH])N(C)C + [H] | 4.332 |
| C-H | [CH2]C(CN)N(C)C + [H] | 4.410 |

## C=CCOC(=O)C(O)CC

| bond | radicals formed | bond dissociation enthalpy (eV) |
| --- | --- | --- |
| C-C | C=CCOC(=O)[CH]O + [CH2]C | 3.286 |
| C-O | [CH2]C=C + CCC(O)C([O])=O | 3.315 |
| C-H | C=C[CH]OC(=O)C(O)CC + [H] | 3.628 |
| C-H | C=CCOC(=O)[C](O)CC + [H] | 3.672 |
| C-O | C=CCOC(=O)[CH]CC + [OH] | 3.929 |
| C-C | C=CCO[C]=O + CC[CH]O | 3.949 |
| C-C | [CH2]C(O)C(=O)OCC=C + [CH3] | 3.956 |
| C-C | [CH]=C + [CH2]OC(=O)C(O)CC | 4.334 |
| C-H | C=CCOC(=O)C(O)[CH]C + [H] | 4.350 |
| C-H | [CH2]CC(O)C(=O)OCC=C + [H] | 4.402 |
| C-O | C=CC[O] + CCC(O)[C]=O | 4.407 |
| C-H | C=[C]COC(=O)C(O)CC + [H] | 4.760 |
| O-H | C=CCOC(=O)C([O])CC + [H] | 4.778 |
| C-H | [CH]=CCOC(=O)C(O)CC + [H] | 4.831 |

## CN(C)C1CCCCC1F

| bond | radicals formed | bond dissociation enthalpy (eV) |
| --- | --- | --- |
| C-N | [CH3] + C[N]C1CCCCC1F | 3.309 |
| C-N | C[N]C + FC1[CH]CCCC1 | 3.368 |
| C-H | CN(C)[C]1CCCCC1F + [H] | 3.930 |
| C-H | [CH2]N(C)C1CCCCC1F + [H] | 3.957 |
| C-H | CN(C)C1CCCC[C]1F + [H] | 4.267 |
| C-H | CN(C)C1C[CH]CCC1F + [H] | 4.300 |
| C-H | CN(C)C1[CH]CCCC1F + [H] | 4.327 |
| C-H | CN(C)C1CC[CH]CC1F + [H] | 4.332 |
| C-H | CN(C)C1CCC[CH]C1F + [H] | 4.337 |
| C-F | CN(C)C1[CH]CCCC1 + [F] | 4.959 |

## COCC(=O)OC(C)CCc1ccccc1

| bond | radicals formed | bond dissociation enthalpy (eV) |
| --- | --- | --- |
| C-C | [CH2]C(C)OC(=O)COC + [CH2]c1ccccc1 | 3.458 |
| C-O | C[O] + [CH2]C(=O)OC(C)CCc1ccccc1 | 3.513 |
| C-O | [CH3] + CC(CCc1ccccc1)OC(=O)C[O] | 3.679 |
| C-C | [CH2]OC + CC(CCc1ccccc1)O[C]=O | 3.783 |
| C-H | CO[CH]C(=O)OC(C)CCc1ccccc1 + [H] | 3.815 |
| C-H | COCC(=O)OC(C)C[CH]c1ccccc1 + [H] | 3.843 |
| C-C | COCC(=O)O[CH]CCc1ccccc1 + [CH3] | 3.887 |
| C-C | C[CH]OC(=O)COC + [CH2]Cc1ccccc1 | 3.944 |
| C-O | COCC([O])=O + C[CH]CCc1ccccc1 | 4.045 |
| C-H | [CH2]OCC(=O)OC(C)CCc1ccccc1 + [H] | 4.205 |
| C-H | COCC(=O)O[C](C)CCc1ccccc1 + [H] | 4.266 |
| C-H | COCC(=O)OC(C)[CH]Cc1ccccc1 + [H] | 4.328 |
| C-O | COC[C]=O + CC([O])CCc1ccccc1 | 4.369 |
| C-H | [CH2]C(CCc1ccccc1)OC(=O)COC + [H] | 4.470 |
| C-C | [CH2]CC(C)OC(=O)COC + [c]1ccccc1 | 4.510 |
| C-H | COCC(=O)OC(C)CCc1[c]cccc1 + [H] | 4.874 |
| C-H | COCC(=O)OC(C)CCc1c[c]ccc1 + [H] | 4.878 |
| C-H | COCC(=O)OC(C)CCc1cc[c]cc1 + [H] | 4.894 |

## CB(C)CS(C)(=O)=O

| bond | radicals formed | bond dissociation enthalpy (eV) |
| --- | --- | --- |
| C-S | [CH2]B(C)C + C[S](=O)=O | 2.948 |
| C-S | CB(C)C[S](=O)=O + [CH3] | 3.081 |
| C-H | [CH2]B(C)CS(C)(=O)=O + [H] | 4.163 |
| C-H | CB(C)[CH]S(C)(=O)=O + [H] | 4.212 |
| C-B | [CH3] + C[B]CS(C)(=O)=O | 4.494 |
| C-H | [CH2]S(=O)(=O)CB(C)C + [H] | 4.533 |
| C-B | C[B]C + [CH2]S(C)(=O)=O | 4.668 |

## C=CC=C(OC)C(=O)CC(C)=O

| bond | radicals formed | bond dissociation enthalpy (eV) |
| --- | --- | --- |
| C-O | C=CC=C([O])C(=O)CC(C)=O + [CH3] | 2.348 |
| C-C | [CH2]C(=O)C(=CC=C)OC + C[C]=O | 3.328 |
| C-C | C=CC=C([C]=O)OC + [CH2]C(C)=O | 3.358 |
| C-C | C=CC=C(OC)C(=O)C[C]=O + [CH3] | 3.677 |
| C-H | C=CC=C(OC)C(=O)[CH]C(C)=O + [H] | 3.988 |
| C-C | C=CC=[C]OC + CC(=O)C[C]=O | 4.099 |
| C-H | C=[C]C=C(OC)C(=O)CC(C)=O + [H] | 4.127 |
| C-H | [CH2]C(=O)CC(=O)C(=CC=C)OC + [H] | 4.190 |
| C-H | [CH2]OC(=CC=C)C(=O)CC(C)=O + [H] | 4.241 |
| C-O | C=CC=[C]C(=O)CC(C)=O + C[O] | 4.301 |
| C-H | C=C[C]=C(OC)C(=O)CC(C)=O + [H] | 4.470 |
| C-H | [CH]=CC=C(OC)C(=O)CC(C)=O + [H] | 4.839 |
| C-C | [CH]=C + [CH]=C(OC)C(=O)CC(C)=O | 5.045 |

## C[Si](C)(C)CC=CCCl

| bond | radicals formed | bond dissociation enthalpy (eV) |
| --- | --- | --- |
| C-Cl | [CH2]C=CC[Si](C)(C)C + [Cl] | 3.010 |
| C-Si | C[Si](C)C + [CH2]C=CCCl | 3.365 |
| C-H | C[Si](C)(C)CC=C[CH]Cl + [H] | 3.628 |
| C-H | C[Si](C)(C)[CH]C=CCCl + [H] | 3.771 |
| C-Si | [CH3] + C[Si](C)CC=CCCl | 4.015 |
| C-C | [CH]=CC[Si](C)(C)C + [CH2]Cl | 4.352 |
| C-H | [CH2][Si](C)(C)CC=CCCl + [H] | 4.389 |
| C-C | [CH2][Si](C)(C)C + [CH]=CCCl | 4.392 |
| C-H | C[Si](C)(C)C[C]=CCCl + [H] | 4.668 |
| C-H | C[Si](C)(C)CC=[C]CCl + [H] | 4.740 |